Geometry, computed (gas phase, Å, at the energy minimum)

15
C5H3N5OS
C 1.369 0.654 0.512
N 2.539 0.232 1.085
N -0.626 0.124 -0.297
N -2.502 -2.827 -0.733
N -2.733 -0.612 -1.103
C -1.574 -0.864 -0.579
C 3.316 1.250 1.290
O -1.349 -2.155 -0.325
C -3.269 -1.869 -1.175
S 2.676 2.777 0.802
H -4.249 -2.080 -1.565
C 1.259 2.003 0.282
N 0.417 -0.339 0.228
H 0.429 2.529 -0.155
H 4.297 1.178 1.733

Structure: c1noc(/N=N/c2cscn2)n1

15
C5H3N5OS
H 1.692 1.841 -2.625
C -2.105 0.594 0.440
C -0.437 -0.519 1.294
N 1.130 -0.132 -2.901
N -1.077 -0.140 0.144
N 0.687 -1.374 1.315
C 1.303 -0.614 -0.788
H -2.776 1.007 -0.297
C -0.998 -0.094 2.467
N 1.641 0.635 -0.833
C 1.504 0.881 -2.176
O 1.015 -1.170 -1.955
S -2.357 0.870 2.124
N 1.438 -1.480 0.323
H -0.662 -0.305 3.467

Structure: c1noc(/N=N\c2cscn2)n1

54
C17H31BN2O3
H 4.462 -1.236 -1.338
C -0.032 -1.571 0.080
H 4.484 -0.872 2.961
H 0.248 1.632 -1.262
O -2.100 1.642 -2.140
C 0.656 -2.235 1.267
C -1.663 0.753 -1.122
H 4.696 -2.450 2.197
H -2.134 -0.229 -1.272
C 0.525 -0.167 -0.147
H 2.413 -2.894 0.230
C -3.569 1.345 0.401
H 0.413 -1.678 2.178
C 0.147 0.032 -2.673
H -1.690 0.645 1.041
H 5.922 -1.557 -0.408
H -0.184 -1.005 -2.744
H 5.848 0.679 0.744
C 4.833 -1.621 -0.388
O -8.098 2.142 -0.288
H 4.338 1.250 1.458
H -0.381 0.604 -3.432
H 2.623 -2.739 1.967
C 2.742 -0.864 0.876
C 4.290 -0.820 0.796
H 1.210 0.064 -2.901
H 4.566 -2.675 -0.318
H -6.472 0.878 1.574
H 5.972 -1.245 2.088
H -1.649 2.278 0.376
C 2.043 -0.237 -0.333
H -8.808 2.529 -0.804
C 4.761 0.630 0.665
H 4.482 1.066 -0.292
C 2.171 -2.268 1.094
B -6.874 2.393 -0.826
H 2.269 -0.833 -1.220
H -4.100 0.232 2.266
C -5.625 1.828 -0.095
H -1.111 -1.539 0.249
O -6.741 3.115 -1.964
C -0.150 0.611 -1.290
H 0.128 -2.178 -0.816
N -4.375 1.980 -0.514
N -5.642 1.116 1.061
H -3.006 1.900 -1.920
C -4.352 0.799 1.388
C 4.890 -1.384 2.087
C -2.084 1.283 0.250
H 0.358 0.401 0.776
H -5.815 3.210 -2.206
H 2.418 0.771 -0.520
H 2.473 -0.264 1.757
H 0.275 -3.248 1.406

Structure: C[C@H]([C@H]1CCC[C@@H](C(C)(C)C)C1)[C@H](O)Cc1c[nH]c(B(O)O)n1

54
C17H31BN2O3
H 1.419 3.011 1.693
C 1.338 -2.717 -0.548
H -2.071 1.148 1.624
H -1.921 4.406 -1.722
C -3.420 2.086 -1.643
C 0.477 2.500 1.490
N 3.204 -3.745 -0.046
C -1.637 0.940 0.644
H -1.978 3.582 -3.283
H 0.445 0.767 2.782
O 4.781 -0.329 0.389
C -1.436 2.277 -0.115
H -0.502 -3.155 -1.513
H 3.909 -4.439 0.127
H 3.921 0.035 0.155
H 6.595 -1.898 0.869
H -3.764 2.060 -2.678
H 0.489 -1.574 1.731
H -1.980 -1.998 0.022
C 1.901 -3.964 -0.402
H -1.419 -2.259 3.087
C 0.004 2.779 0.068
H -2.473 -1.092 2.307
H -0.175 1.124 -2.339
H 1.497 -4.950 -0.545
H -0.258 2.918 2.184
H -0.243 -3.821 1.240
O 5.827 -2.436 0.664
C -1.899 2.236 -1.592
H -2.080 3.021 0.368
H 0.679 2.290 -0.640
H -0.461 3.671 -2.392
O -1.117 -3.553 0.940
C 3.403 -2.401 0.016
H -3.906 2.928 -1.147
C -1.538 3.552 -2.285
H -1.166 -0.534 3.350
H 0.051 3.847 -0.143
B 4.732 -1.683 0.373
H -1.571 1.125 -3.414
C -0.973 -2.260 0.355
C 0.625 0.993 1.729
H -2.365 0.315 0.125
H 0.161 0.086 -0.129
C -1.442 -1.284 2.610
C -0.326 0.176 0.842
N 2.283 -1.756 -0.282
C -0.505 -1.245 1.404
H -0.084 -1.448 -1.457
H -3.758 1.169 -1.160
C -0.074 -2.374 -0.885
C -1.264 1.082 -2.367
H -1.581 0.117 -1.972
H 1.647 0.671 1.512

Structure: C[C@H]([C@@H]1CCC[C@@H](C(C)(C)C)C1)[C@H](O)Cc1c[nH]c(B(O)O)n1